# Bond dissociation enthalpies, computed (gas phase, 298.15 K, from a machine-learned potential, ±0.5 kcal/mol)

## C=CC(OC=N)C1CC1

{"bond": "C-O", "radicals_formed": "C=C[CH]C1CC1 + N=C[O]", "bond_dissociation_enthalpy_kcal_per_mol": 66.0}
{"bond": "C-C", "radicals_formed": "C=C[CH]OC=N + [CH]1CC1", "bond_dissociation_enthalpy_kcal_per_mol": 83.1}
{"bond": "C-H", "radicals_formed": "C=C[C](OC=N)C1CC1 + hydrogen atom, [H]", "bond_dissociation_enthalpy_kcal_per_mol": 84.7}
{"bond": "C-C", "radicals_formed": "vinyl radical, [CH]=C + N=CO[CH]C1CC1", "bond_dissociation_enthalpy_kcal_per_mol": 96.8}
{"bond": "C-O", "radicals_formed": "C=CC([O])C1CC1 + [CH]=N", "bond_dissociation_enthalpy_kcal_per_mol": 98.6}
{"bond": "N-H", "radicals_formed": "C=CC(OC=[N])C1CC1 + hydrogen atom, [H]", "bond_dissociation_enthalpy_kcal_per_mol": 98.8}
{"bond": "C-H", "radicals_formed": "C=CC(O[C]=N)C1CC1 + hydrogen atom, [H]", "bond_dissociation_enthalpy_kcal_per_mol": 100.6}
{"bond": "C-H", "radicals_formed": "C=CC(OC=N)[C]1CC1 + hydrogen atom, [H]", "bond_dissociation_enthalpy_kcal_per_mol": 107.8}
{"bond": "C-H", "radicals_formed": "C=CC(OC=N)C1[CH]C1 + hydrogen atom, [H]", "bond_dissociation_enthalpy_kcal_per_mol": 109.4}
{"bond": "C-H", "radicals_formed": "C=[C]C(OC=N)C1CC1 + hydrogen atom, [H]", "bond_dissociation_enthalpy_kcal_per_mol": 109.6}
{"bond": "C-H", "radicals_formed": "[CH]=CC(OC=N)C1CC1 + hydrogen atom, [H]", "bond_dissociation_enthalpy_kcal_per_mol": 111.8}

## COC(C)=NCC(F)F

{"bond": "C-O", "radicals_formed": "methyl radical, [CH3] + CC([O])=NCC(F)F", "bond_dissociation_enthalpy_kcal_per_mol": 74.2}
{"bond": "C-N", "radicals_formed": "COC(C)=[N] + [CH2]C(F)F", "bond_dissociation_enthalpy_kcal_per_mol": 82.4}
{"bond": "C-C", "radicals_formed": "[CH2]N=C(C)OC + F[CH]F", "bond_dissociation_enthalpy_kcal_per_mol": 85.0}
{"bond": "C-H", "radicals_formed": "COC(C)=N[CH]C(F)F + hydrogen atom, [H]", "bond_dissociation_enthalpy_kcal_per_mol": 89.1}
{"bond": "C-C", "radicals_formed": "CO[C]=NCC(F)F + methyl radical, [CH3]", "bond_dissociation_enthalpy_kcal_per_mol": 96.2}
{"bond": "C-H", "radicals_formed": "[CH2]C(=NCC(F)F)OC + hydrogen atom, [H]", "bond_dissociation_enthalpy_kcal_per_mol": 96.4}
{"bond": "C-O", "radicals_formed": "methoxy radical, C[O] + C[C]=NCC(F)F", "bond_dissociation_enthalpy_kcal_per_mol": 97.4}
{"bond": "C-H", "radicals_formed": "[CH2]OC(C)=NCC(F)F + hydrogen atom, [H]", "bond_dissociation_enthalpy_kcal_per_mol": 101.8}
{"bond": "C-H", "radicals_formed": "COC(C)=NC[C](F)F + hydrogen atom, [H]", "bond_dissociation_enthalpy_kcal_per_mol": 102.7}
{"bond": "C-F", "radicals_formed": "COC(C)=NC[CH]F + fluorine atom, [F]", "bond_dissociation_enthalpy_kcal_per_mol": 122.1}

## Cc1nc(N)c[nH]1

{"bond": "N-H", "radicals_formed": "CC1=NC(N)=C[N]1 + hydrogen atom, [H]", "bond_dissociation_enthalpy_kcal_per_mol": 80.1}
{"bond": "N-H", "radicals_formed": "Cc1nc([NH])c[nH]1 + hydrogen atom, [H]", "bond_dissociation_enthalpy_kcal_per_mol": 85.4}
{"bond": "C-H", "radicals_formed": "[CH2]c1nc(N)c[nH]1 + hydrogen atom, [H]", "bond_dissociation_enthalpy_kcal_per_mol": 87.5}
{"bond": "C-N", "radicals_formed": "Cc1n[c]c[nH]1 + amino radical, [NH2]", "bond_dissociation_enthalpy_kcal_per_mol": 108.0}
{"bond": "C-C", "radicals_formed": "methyl radical, [CH3] + Nc1c[nH][c]n1", "bond_dissociation_enthalpy_kcal_per_mol": 110.1}
{"bond": "C-H", "radicals_formed": "Cc1nc(N)[c][nH]1 + hydrogen atom, [H]", "bond_dissociation_enthalpy_kcal_per_mol": 110.9}

## C=CCCCCC(N)=O

{"bond": "C-C", "radicals_formed": "allyl radical, [CH2]C=C + [CH2]CCC(N)=O", "bond_dissociation_enthalpy_kcal_per_mol": 75.0}
{"bond": "C-H", "radicals_formed": "C=C[CH]CCCC(N)=O + hydrogen atom, [H]", "bond_dissociation_enthalpy_kcal_per_mol": 84.6}
{"bond": "C-C", "radicals_formed": "[CH2]CCC=C + [CH2]C(N)=O", "bond_dissociation_enthalpy_kcal_per_mol": 86.5}
{"bond": "C-C", "radicals_formed": "[CH2]CCCC=C + N[C]=O", "bond_dissociation_enthalpy_kcal_per_mol": 87.6}
{"bond": "C-C", "radicals_formed": "[CH2]CC=C + [CH2]CC(N)=O", "bond_dissociation_enthalpy_kcal_per_mol": 89.7}
{"bond": "C-H", "radicals_formed": "C=CCCC[CH]C(N)=O + hydrogen atom, [H]", "bond_dissociation_enthalpy_kcal_per_mol": 94.3}
{"bond": "C-H", "radicals_formed": "C=CCC[CH]CC(N)=O + hydrogen atom, [H]", "bond_dissociation_enthalpy_kcal_per_mol": 98.6}
{"bond": "C-N", "radicals_formed": "C=CCCCC[C]=O + amino radical, [NH2]", "bond_dissociation_enthalpy_kcal_per_mol": 98.6}
{"bond": "C-H", "radicals_formed": "C=CC[CH]CCC(N)=O + hydrogen atom, [H]", "bond_dissociation_enthalpy_kcal_per_mol": 99.7}
{"bond": "C-C", "radicals_formed": "vinyl radical, [CH]=C + [CH2]CCCC(N)=O", "bond_dissociation_enthalpy_kcal_per_mol": 100.5}
{"bond": "C-H", "radicals_formed": "C=[C]CCCCC(N)=O + hydrogen atom, [H]", "bond_dissociation_enthalpy_kcal_per_mol": 107.6}
{"bond": "C-H", "radicals_formed": "[CH]=CCCCCC(N)=O + hydrogen atom, [H]", "bond_dissociation_enthalpy_kcal_per_mol": 111.1}
{"bond": "N-H", "radicals_formed": "C=CCCCCC([NH])=O + hydrogen atom, [H]", "bond_dissociation_enthalpy_kcal_per_mol": 112.0}